**Isomers (computed, gas phase, 298.15 K)**

C13H24N6O4S (±0.04 eV):

isomer	relative enthalpy (eV)
COC(=O)[C@H]1NNC[C@@H]1N(CN)[C@]1(C#N)CCCC[C@@H]1S(N)(=O)=O	0.000
C=C([C@H]1[C@H](C)[C@@](OC)(N(COCC)c2ncn[nH]2)[C@@H]1N)S(N)(=O)=O	0.387
CN(CN[C@H](O)[C@@H](NO)c1nnno1)CS[C@H]1CC[C@H]2CO[C@H]2C1	3.452

C17H24ClN3O (±0.014 eV):

isomer	relative enthalpy (eV)
CC[C@@H]1C[C@@](Cl)(NNC(=O)N[C@H]2CCc3ccccc3C2)C1	0.000
CC[C@@H]1C[C@](Cl)(NNC(=O)N[C@H]2CCc3ccccc3C2)C1	0.099

C7H9BO4 (±0.01 eV):

isomer	relative enthalpy (eV)
O=C(O)[C@@H]1C=C[C@H](B(O)O)C=C1	0.000
O=C(O)[C@@H]1C=C[C@@H](B(O)O)C=C1	0.188

C14H19N3O2S (±0.013 eV):

isomer	relative enthalpy (eV)
CC(C)(C)c1nc(C[C@H](/C=N/O)Cc2ccsn2)co1	0.000
CC(C)(C)c1nc(C[C@H](/C=N\O)Cc2ccsn2)co1	0.006

C13H15NO2 (±0.011 eV):

isomer	relative enthalpy (eV)
C=C[C@H](OC/C=C/C(N)=O)c1ccccc1	0.000
C=C[C@H](OC/C=C\C(N)=O)c1ccccc1	0.063

C11H18N4OS (±0.012 eV):

isomer	relative enthalpy (eV)
NNc1cncnc1[C@H](O)[C@@H]1CCCCSC1	0.000
NNc1cncnc1[C@H](O)[C@H]1CCCCSC1	0.106

C15H19N3OS (±0.013 eV):

isomer	relative enthalpy (eV)
Cc1ccc2c(CS[C@H]3CC[C@H]4OCC[C@H]43)n[nH]c2n1	0.000
Cc1ccc2c(CS[C@H]3CC[C@@H]4OCC[C@@H]43)n[nH]c2n1	0.003
Cc1ccc2c(CS[C@H]3CC[C@H]4OCC[C@@H]43)n[nH]c2n1	0.547
Cc1ccc2c(CS[C@H]3CC[C@@H]4OCC[C@H]43)n[nH]c2n1	0.571

C6H10O3Si (±0.02 eV):

isomer	relative enthalpy (eV)
O=C(O)CCC(=O)/C=C\[SiH3]	0.000
CC(=O)O/C=C/C(=O)C[SiH3]	0.309